## Computed proton affinities (gas phase, 298.15 K, ±0.5 kcal/mol)

### CC(F)CCS

ion formed: atom; proton affinity (kcal/mol)
- CC(F)CC[SH2+]: S; 193.5

### CC(F)CCS(C)(=O)=O

- CC(F)CCS(C)(=O)=[OH+]: O; 201.6

### CC(N)CCC(C)(C)C

- CC([NH3+])CCC(C)(C)C: N; 223.9